# Calculated bond dissociation enthalpy by substituent (gas phase, 298.15 K, from a machine-learned potential, ±0.5 kcal/mol)

| substituent | molecule | product | bond dissociation enthalpy (kcal/mol) |
| --- | --- | --- | --- |
| tert-butyl | COc1ccc(C(C)(C)C)nc1 | COc1[c]cc(C(C)(C)C)nc1 + [H] | 111.0 |
| isopropyl | COc1ccc(C(C)C)nc1 | COc1[c]cc(C(C)C)nc1 + [H] | 111.8 |
| ethyl | CCc1ccc(OC)cn1 | CCc1c[c]c(OC)cn1 + [H] | 111.9 |
| aminomethyl | COc1ccc(CN)nc1 | COc1[c]cc(CN)nc1 + [H] | 111.9 |
| acetyl | COc1ccc(C(C)=O)nc1 | COc1[c]cc(C(C)=O)nc1 + [H] | 112.0 |
| H | COc1cccnc1 (3-methoxypyridine) | COc1[c]ccnc1 + [H] | 112.0 |
| phenyl | COc1ccc(-c2ccccc2)nc1 | COc1[c]cc(-c2ccccc2)nc1 + [H] | 112.1 |
| benzyl | COc1ccc(Cc2ccccc2)nc1 | COc1[c]cc(Cc2ccccc2)nc1 + [H] | 112.1 |
| vinyl | C=Cc1ccc(OC)cn1 | C=Cc1c[c]c(OC)cn1 + [H] | 112.1 |
| cyclopropyl | COc1ccc(C2CC2)nc1 | COc1[c]cc(C2CC2)nc1 + [H] | 112.1 |
| dimethylamino | COc1ccc(N(C)C)nc1 | COc1[c]cc(N(C)C)nc1 + [H] | 112.2 |
| formyl | COc1ccc(C=O)nc1 | COc1[c]cc(C=O)nc1 + [H] | 112.2 |
| carbamoyl | COc1ccc(C(N)=O)nc1 | COc1[c]cc(C(N)=O)nc1 + [H] | 112.3 |
| ethynyl | C#Cc1ccc(OC)cn1 | C#Cc1c[c]c(OC)cn1 + [H] | 112.4 |
| methoxycarbonyl | COC(=O)c1ccc(OC)cn1 | COC(=O)c1c[c]c(OC)cn1 + [H] | 112.4 |
| acetamido | COc1ccc(NC(C)=O)nc1 | COc1[c]cc(NC(C)=O)nc1 + [H] | 112.4 |
| methylthio | COc1ccc(SC)nc1 | COc1[c]cc(SC)nc1 + [H] | 112.5 |
| mercapto | COc1ccc(S)nc1 | COc1[c]cc(S)nc1 + [H] | 112.5 |
| methylsulfonyl | COc1ccc(S(C)(=O)=O)nc1 | COc1[c]cc(S(C)(=O)=O)nc1 + [H] | 112.6 |
| amino | COc1ccc(N)nc1 | COc1[c]cc(N)nc1 + [H] | 112.6 |
| hydroxymethyl | COc1ccc(CO)nc1 | COc1[c]cc(CO)nc1 + [H] | 112.6 |
| carboxy | COc1ccc(C(=O)O)nc1 | COc1[c]cc(C(=O)O)nc1 + [H] | 112.7 |
| bromo | COc1ccc(Br)nc1 | COc1[c]cc(Br)nc1 + [H] | 112.7 |
| trifluoromethyl | COc1ccc(C(F)(F)F)nc1 | COc1[c]cc(C(F)(F)F)nc1 + [H] | 112.8 |
| chloro | COc1ccc(Cl)nc1 | COc1[c]cc(Cl)nc1 + [H] | 112.9 |
| methoxy | COc1ccc(OC)nc1 | COc1[c]cc(OC)nc1 + [H] | 113.0 |
| acetoxy | COc1ccc(OC(C)=O)nc1 | COc1[c]cc(OC(C)=O)nc1 + [H] | 113.0 |
| cyano | COc1ccc(C#N)nc1 | COc1[c]cc(C#N)nc1 + [H] | 113.0 |
| hydroxy | COc1ccc(O)nc1 | COc1[c]cc(O)nc1 + [H] | 113.0 |
| nitro | COc1ccc([N+](=O)[O-])nc1 | COc1[c]cc([N+](=O)[O-])nc1 + [H] | 113.1 |
| fluoro | COc1ccc(F)nc1 | COc1[c]cc(F)nc1 + [H] | 113.3 |

| substituent | molecule | product | bond dissociation enthalpy (kcal/mol) |
| --- | --- | --- | --- |
| tert-butyl | CC(C)(C)c1cccc([N+](=O)[O-])c1 | CC(C)(C)c1c[c]cc([N+](=O)[O-])c1 + [H] | 113.2 |
| amino | Nc1cccc([N+](=O)[O-])c1 | Nc1c[c]cc([N+](=O)[O-])c1 + [H] | 113.3 |
| benzyl | O=[N+]([O-])c1cccc(Cc2ccccc2)c1 | O=[N+]([O-])c1c[c]cc(Cc2ccccc2)c1 + [H] | 113.3 |
| ethyl | CCc1cccc([N+](=O)[O-])c1 | CCc1c[c]cc([N+](=O)[O-])c1 + [H] | 113.3 |
| hydroxymethyl | O=[N+]([O-])c1cccc(CO)c1 | O=[N+]([O-])c1c[c]cc(CO)c1 + [H] | 113.3 |
| aminomethyl | NCc1cccc([N+](=O)[O-])c1 | NCc1c[c]cc([N+](=O)[O-])c1 + [H] | 113.3 |
| acetamido | CC(=O)Nc1cccc([N+](=O)[O-])c1 | CC(=O)Nc1c[c]cc([N+](=O)[O-])c1 + [H] | 113.4 |
| 2-hydroxyethyl | O=[N+]([O-])c1cccc(CCO)c1 | O=[N+]([O-])c1c[c]cc(CCO)c1 + [H] | 113.4 |
| vinyl | C=Cc1cccc([N+](=O)[O-])c1 | C=Cc1c[c]cc([N+](=O)[O-])c1 + [H] | 113.5 |
| H | O=[N+]([O-])c1ccccc1 (nitrobenzene) | O=[N+]([O-])c1c[c]ccc1 + [H] | 113.5 |
| chloromethyl | O=[N+]([O-])c1cccc(CCl)c1 | O=[N+]([O-])c1c[c]cc(CCl)c1 + [H] | 113.7 |
| chloro | O=[N+]([O-])c1cccc(Cl)c1 | O=[N+]([O-])c1c[c]cc(Cl)c1 + [H] | 113.7 |
| methoxycarbonyl | COC(=O)c1cccc([N+](=O)[O-])c1 | COC(=O)c1c[c]cc([N+](=O)[O-])c1 + [H] | 113.8 |
| carboxy | O=C(O)c1cccc([N+](=O)[O-])c1 | O=C(O)c1c[c]cc([N+](=O)[O-])c1 + [H] | 113.9 |
| cyano | N#Cc1cccc([N+](=O)[O-])c1 | N#Cc1c[c]cc([N+](=O)[O-])c1 + [H] | 114.3 |
| nitro | O=[N+]([O-])c1cccc([N+](=O)[O-])c1 | O=[N+]([O-])c1c[c]cc([N+](=O)[O-])c1 + [H] | 114.4 |

| substituent | molecule | product | bond dissociation enthalpy (kcal/mol) |
| --- | --- | --- | --- |
| isopropyl | C=CC1CCN(C(C)C)C1 | C=C[C]1CCN(C(C)C)C1 + [H] | 81.9 |
| tert-butyl | C=CC1CCN(C(C)(C)C)C1 | C=C[C]1CCN(C(C)(C)C)C1 + [H] | 81.9 |
| ethyl | C=CC1CCN(CC)C1 | C=C[C]1CCN(CC)C1 + [H] | 82.0 |
| H | C=CC1CCNC1 | C=C[C]1CCNC1 + [H] | 82.0 |
| aminomethyl | C=CC1CCN(CN)C1 | C=C[C]1CCN(CN)C1 + [H] | 82.1 |
| cyclopropyl | C=CC1CCN(C2CC2)C1 | C=C[C]1CCN(C2CC2)C1 + [H] | 82.1 |
| amino | C=CC1CCN(N)C1 | C=C[C]1CCN(N)C1 + [H] | 82.1 |
| hydroxymethyl | C=CC1CCN(CO)C1 | C=C[C]1CCN(CO)C1 + [H] | 82.1 |
| benzyl | C=CC1CCN(Cc2ccccc2)C1 | C=C[C]1CCN(Cc2ccccc2)C1 + [H] | 82.1 |
| methylthio | C=CC1CCN(SC)C1 | C=C[C]1CCN(SC)C1 + [H] | 82.1 |
| methyl | C=CC1CCN(C)C1 | C=C[C]1CCN(C)C1 + [H] | 82.2 |
| dimethylamino | C=CC1CCN(N(C)C)C1 | C=C[C]1CCN(N(C)C)C1 + [H] | 82.2 |
| mercapto | C=CC1CCN(S)C1 | C=C[C]1CCN(S)C1 + [H] | 82.3 |
| vinyl | C=CC1CCN(C=C)C1 | C=C[C]1CCN(C=C)C1 + [H] | 82.4 |
| acetoxy | C=CC1CCN(OC(C)=O)C1 | C=C[C]1CCN(OC(C)=O)C1 + [H] | 82.4 |
| hydroxy | C=CC1CCN(O)C1 | C=C[C]1CCN(O)C1 + [H] | 82.4 |
| acetamido | C=CC1CCN(NC(C)=O)C1 | C=C[C]1CCN(NC(C)=O)C1 + [H] | 82.5 |
| chloro | C=CC1CCN(Cl)C1 | C=C[C]1CCN(Cl)C1 + [H] | 82.5 |
| bromo | C=CC1CCN(Br)C1 | C=C[C]1CCN(Br)C1 + [H] | 82.5 |
| methoxy | C=CC1CCN(OC)C1 | C=C[C]1CCN(OC)C1 + [H] | 82.6 |
| ethynyl | C#CN1CCC(C=C)C1 | C#CN1CC[C](C=C)C1 + [H] | 82.6 |
| fluoro | C=CC1CCN(F)C1 | C=C[C]1CCN(F)C1 + [H] | 82.7 |
| trifluoromethyl | C=CC1CCN(C(F)(F)F)C1 | C=C[C]1CCN(C(F)(F)F)C1 + [H] | 82.8 |
| phenyl | C=CC1CCN(c2ccccc2)C1 | C=C[C]1CCN(c2ccccc2)C1 + [H] | 83.1 |
| methylsulfonyl | C=CC1CCN(S(C)(=O)=O)C1 | C=C[C]1CCN(S(C)(=O)=O)C1 + [H] | 83.1 |
| cyano | C=CC1CCN(C#N)C1 | C=C[C]1CCN(C#N)C1 + [H] | 83.2 |
| nitro | C=CC1CCN([N+](=O)[O-])C1 | C=C[C]1CCN([N+](=O)[O-])C1 + [H] | 83.4 |
| methoxycarbonyl | C=CC1CCN(C(=O)OC)C1 | C=C[C]1CCN(C(=O)OC)C1 + [H] | 83.9 |
| acetyl | C=CC1CCN(C(C)=O)C1 | C=C[C]1CCN(C(C)=O)C1 + [H] | 83.9 |
| carboxy | C=CC1CCN(C(=O)O)C1 | C=C[C]1CCN(C(=O)O)C1 + [H] | 84.0 |
| formyl | C=CC1CCN(C=O)C1 | C=C[C]1CCN(C=O)C1 + [H] | 84.0 |
| carbamoyl | C=CC1CCN(C(N)=O)C1 | C=C[C]1CCN(C(N)=O)C1 + [H] | 84.2 |